**Bond strengths, calculated (gas phase, 298.15 K, ±2 kJ/mol)**

**CC(=O)Oc1cc(N)no1**

bond	radicals formed	bond dissociation enthalpy (kJ/mol)
C-C	[CH3] + Nc1cc(O[C]=O)on1	403
C-O	C[C]=O + Nc1cc([O])on1	266
C-O	CC([O])=O + Nc1c[c]on1	441
C-N	CC(=O)Oc1c[c]no1 + [NH2]	461
C-H	[CH2]C(=O)Oc1cc(N)no1 + [H]	411
C-H	CC(=O)Oc1[c]c(N)no1 + [H]	510
N-H	CC(=O)Oc1cc([NH])no1 + [H]	397

**CC(=O)Oc1cc(S(C)(=O)=O)no1**

bond	radicals formed	bond dissociation enthalpy (kJ/mol)
C-C	[CH3] + CS(=O)(=O)c1cc(O[C]=O)on1	408
C-O	C[C]=O + CS(=O)(=O)c1cc([O])on1	280
C-O	CC([O])=O + CS(=O)(=O)c1c[c]on1	444
C-S	CC(=O)Oc1c[c]no1 + C[S](=O)=O	338
C-S	CC(=O)Oc1cc([S](=O)=O)no1 + [CH3]	313
C-H	[CH2]C(=O)Oc1cc(S(C)(=O)=O)no1 + [H]	411
C-H	CC(=O)Oc1[c]c(S(C)(=O)=O)no1 + [H]	519
C-H	[CH2]S(=O)(=O)c1cc(OC(C)=O)on1 + [H]	440

**CC(=O)Oc1cc(S(C)(=O)=O)on1**

bond	radicals formed	bond dissociation enthalpy (kJ/mol)
C-C	[CH3] + CS(=O)(=O)c1cc(O[C]=O)no1	402
C-O	C[C]=O + CS(=O)(=O)c1cc([O])no1	338
C-O	CC([O])=O + CS(=O)(=O)c1c[c]no1	431
C-S	CC(=O)Oc1c[c]on1 + C[S](=O)=O	343
C-S	CC(=O)Oc1cc([S](=O)=O)on1 + [CH3]	311
C-H	[CH2]C(=O)Oc1cc(S(C)(=O)=O)on1 + [H]	413
C-H	CC(=O)Oc1[c]c(S(C)(=O)=O)on1 + [H]	516
C-H	[CH2]S(=O)(=O)c1cc(OC(C)=O)no1 + [H]	438